Conformers (calculated, gas phase, atoms numbered as in the SMILES, hydrogens last, from a machine-learned potential, ±0.4 kJ/mol)

**CC(=O)O[C@H]1CC[C@@H](c2ccc([N+](=O)[O-])cc2)C1**

conformer: shape | energy above the lowest (kJ/mol)
1: C1-C2-O4-C5 -179°; C2-O4-C5-C6 81°; C7-C8-C9-C10 -112°; C11-C12-N13-O14 -180° | 0.0
2: C1-C2-O4-C5 178°; C2-O4-C5-C6 167°; C7-C8-C9-C10 63°; C11-C12-N13-O14 0° | 0.4
3: C1-C2-O4-C5 180°; C2-O4-C5-C6 77°; C7-C8-C9-C10 -120°; C11-C12-N13-O14 -179° | 4.4
4: C1-C2-O4-C5 179°; C2-O4-C5-C6 171°; C7-C8-C9-C10 -177°; C11-C12-N13-O14 1° | 5.8

**CC(=O)O[C@H]1CC[C@@H](c2cccs2)C1**

1: C1-C2-O4-C5 -179°; C2-O4-C5-C6 171°; C7-C8-C9-C10 123° | 0.0
2: C1-C2-O4-C5 179°; C2-O4-C5-C6 82°; C7-C8-C9-C10 67° | 0.3
3: C1-C2-O4-C5 178°; C2-O4-C5-C6 167°; C7-C8-C9-C10 59° | 0.3
4: C1-C2-O4-C5 -180°; C2-O4-C5-C6 169°; C7-C8-C9-C10 56° | 0.9
5: C1-C2-O4-C5 179°; C2-O4-C5-C6 77°; C7-C8-C9-C10 1° | 1.1

**CC(C)(C)[C@H]1CC[C@@H](C2CC2)C1**

1: C1-C2-C5-C6 -179°; C7-C8-C9-C10 -157° | 0.0
2: C1-C2-C5-C6 64°; C7-C8-C9-C10 -158° | 2.6
3: C1-C2-C5-C6 56°; C7-C8-C9-C10 150° | 5.3
4: C1-C2-C5-C6 179°; C7-C8-C9-C10 40° | 5.7